# Bond dissociation enthalpy by substituent (computed, gas phase, 298.15 K, machine-learned potential, ±2 kJ/mol)

substituent	molecule	product	bond dissociation enthalpy (kJ/mol)
dihydroxyboryl	COC(CCC#N)(OC)B(O)O	[CH3] + COC([O])(CCC#N)B(O)O	324.9
H	COC(CCC#N)OC	[CH3] + COC([O])CCC#N	345.7
cyclopropyl	COC(CCC#N)(OC)C1CC1	[CH3] + COC([O])(CCC#N)C1CC1	351.1
4-methylphenyl	COC(CCC#N)(OC)c1ccc(C)cc1	[CH3] + COC([O])(CCC#N)c1ccc(C)cc1	353.7
ethynyl	C#CC(CCC#N)(OC)OC	C#CC([O])(CCC#N)OC + [CH3]	358.0
trifluoromethoxy	COC(CCC#N)(OC)OC(F)(F)F	[CH3] + COC([O])(CCC#N)OC(F)(F)F	369.3